Calculated conformers (gas phase, atoms numbered as in the SMILES, hydrogens last, machine-learned potential, ±0.004 eV):

**CC(=O)N[C@H]1CCC(=O)[C@H](N)C1**

conformer: shape, ΔE (eV)
1: C1-C2-N4-C5 173°; C2-N4-C5-C6 76°; C8-C10-N11-H23 52°, 0.000
2: C1-C2-N4-C5 -176°; C2-N4-C5-C6 156°; C8-C10-N11-H23 52°, 0.035
3: C1-C2-N4-C5 176°; C2-N4-C5-C6 162°; C8-C10-N11-H23 76°, 0.040
4: C1-C2-N4-C5 -174°; C2-N4-C5-C6 161°; C8-C10-N11-H23 29°, 0.051
5: C1-C2-N4-C5 9°; C2-N4-C5-C6 84°; C8-C10-N11-H23 56°, 0.149

**CC(=O)N[C@H]1CCC(=O)[C@@H](N)C1**

1: C1-C2-N4-C5 -178°; C2-N4-C5-C6 77°; C8-C10-N11-H23 -139°; hydrogen bond N11-H···O9 2.16 Å, 0.000
2: C1-C2-N4-C5 175°; C2-N4-C5-C6 157°; C8-C10-N11-H23 -146°, 0.015
3: C1-C2-N4-C5 -177°; C2-N4-C5-C6 -64°; C8-C10-N11-H23 -46°, 0.068
4: C1-C2-N4-C5 -177°; C2-N4-C5-C6 -62°; C8-C10-N11-H23 -140°, 0.117
5: C1-C2-N4-C5 13°; C2-N4-C5-C6 84°; C8-C10-N11-H23 -52°, 0.138

**CC(=O)N[C@H]1CCC(=O)[C@H](OC(C)=O)C1**

1: C1-C2-N4-C5 -177°; C2-N4-C5-C6 79°; C8-C10-O11-C12 160°; C10-O11-C12-C13 -179°, 0.000
2: C1-C2-N4-C5 -179°; C2-N4-C5-C6 79°; C8-C10-O11-C12 160°; C10-O11-C12-C13 -180°, 0.000
3: C1-C2-N4-C5 179°; C2-N4-C5-C6 161°; C8-C10-O11-C12 81°; C10-O11-C12-C13 -171°, 0.098
4: C1-C2-N4-C5 179°; C2-N4-C5-C6 162°; C8-C10-O11-C12 80°; C10-O11-C12-C13 -171°, 0.098
5: C1-C2-N4-C5 -180°; C2-N4-C5-C6 164°; C8-C10-O11-C12 74°; C10-O11-C12-C13 -172°, 0.122

**CC(=O)N[C@H]1CCC(=O)[C@@H](OC(C)=O)C1**

1: C1-C2-N4-C5 176°; C2-N4-C5-C6 158°; C8-C10-O11-C12 -73°; C10-O11-C12-C13 173°, 0.000
2: C1-C2-N4-C5 179°; C2-N4-C5-C6 79°; C8-C10-O11-C12 -152°; C10-O11-C12-C13 178°, 0.070
3: C1-C2-N4-C5 177°; C2-N4-C5-C6 159°; C8-C10-O11-C12 60°; C10-O11-C12-C13 -172°, 0.086
4: C1-C2-N4-C5 -176°; C2-N4-C5-C6 -64°; C8-C10-O11-C12 -153°; C10-O11-C12-C13 -180°, 0.133
5: C1-C2-N4-C5 180°; C2-N4-C5-C6 73°; C8-C10-O11-C12 -72°; C10-O11-C12-C13 173°, 0.154

**CC(=O)N[C@H]1CCC(=O)[C@H](S(C)(=O)=O)C1**

1: C1-C2-N4-C5 -177°; C2-N4-C5-C6 -63°; C8-C10-S11-C12 68°, 0.000
2: C1-C2-N4-C5 179°; C2-N4-C5-C6 74°; C8-C10-S11-C12 70°, 0.022
3: C1-C2-N4-C5 171°; C2-N4-C5-C6 75°; C8-C10-S11-C12 -57°, 0.123
4: C1-C2-N4-C5 179°; C2-N4-C5-C6 -66°; C8-C10-S11-C12 69°, 0.141
5: C1-C2-N4-C5 177°; C2-N4-C5-C6 -62°; C8-C10-S11-C12 158°, 0.143

**CC(=O)N[C@H]1CCC(=O)[C@@H](S(C)(=O)=O)C1**

1: C1-C2-N4-C5 -179°; C2-N4-C5-C6 78°; C8-C10-S11-C12 -56°, 0.000
2: C1-C2-N4-C5 174°; C2-N4-C5-C6 153°; C8-C10-S11-C12 -59°, 0.028
3: C1-C2-N4-C5 178°; C2-N4-C5-C6 161°; C8-C10-S11-C12 -66°, 0.041
4: C1-C2-N4-C5 180°; C2-N4-C5-C6 76°; C8-C10-S11-C12 56°, 0.045
5: C1-C2-N4-C5 -176°; C2-N4-C5-C6 -65°; C8-C10-S11-C12 58°, 0.070